Geometry, computed (gas phase, Å, at the energy minimum)

25
C10H11N3O
C -0.945 -2.154 1.503
H -1.125 -2.912 3.378
H -1.631 -0.744 -1.506
H 2.511 2.096 -0.017
N -0.795 2.161 -1.110
C -1.652 -1.805 0.350
C 0.939 -0.888 0.675
H 0.412 0.181 -2.491
N -1.506 -3.005 2.451
N 1.736 3.271 -3.132
O 0.899 2.639 1.066
C 0.848 0.372 -1.512
C 1.419 2.238 0.060
H -2.662 -2.170 0.211
C 0.236 -0.527 -0.475
H -2.512 -3.016 2.463
C 0.618 1.875 -1.204
H -0.930 3.128 -0.842
H -1.179 1.602 -0.356
H 1.922 0.198 -1.587
C -1.067 -1.004 -0.620
H 1.957 -0.546 0.814
H 0.931 -1.961 2.531
C 1.213 2.659 -2.301
C 0.363 -1.688 1.651
SMILES: N#C[C@](N)(C=O)Cc1ccc(N)cc1

22
C9H9N3O
O -1.556 0.282 3.638
H 0.444 0.056 3.500
C 1.550 0.200 -2.575
C -0.530 0.242 3.018
C -0.494 -1.172 -1.443
H -1.086 -1.446 -3.489
H -2.423 0.971 1.609
N -1.807 0.483 0.972
C 0.338 -0.721 0.893
H -1.837 0.922 0.063
H 1.328 -0.746 1.351
C -0.358 -1.011 -2.816
N 0.641 -0.337 -3.391
C -0.467 0.450 1.500
H 2.276 0.556 -0.588
C 0.459 -0.608 -0.599
N 0.891 2.690 1.166
C 1.506 0.094 -1.190
H -0.197 -1.632 1.159
H 2.356 0.743 -3.052
C 0.294 1.710 1.310
H -1.328 -1.727 -1.038
SMILES: N#C[C@](N)(C=O)Cc1ccncc1

17
C3H6BN3O4
H 0.134 -0.129 -2.457
O 2.556 -1.462 0.068
O 1.075 -2.478 -1.155
H -2.085 1.816 2.526
C 1.466 0.906 -0.555
H 0.600 -0.396 1.662
O -1.427 1.124 2.436
N 2.117 1.857 -0.636
H -1.536 1.187 -0.723
C -0.138 -0.348 0.863
H -0.855 -1.111 -1.596
H -0.687 -1.295 0.877
N 1.511 -1.519 -0.544
O -1.801 1.513 0.147
N -0.341 -0.238 -1.570
B -1.169 0.837 1.135
C 0.579 -0.264 -0.479
SMILES: N#C[C@](N)(CB(O)O)[N+](=O)[O-]

25
C9H10BFN2O2
O 1.273 1.422 2.488
H 2.368 -0.008 -2.303
H 0.901 -0.519 -2.821
C 1.400 -1.717 -0.523
B 1.558 0.329 1.734
H -3.203 -1.473 0.923
H -2.854 2.256 -1.120
H 1.826 -1.625 1.785
C -1.240 -1.022 0.137
C 1.840 0.571 0.190
C -1.046 1.080 -1.016
N 1.371 0.080 -2.154
C -3.131 0.412 -0.076
F -4.428 0.665 0.158
H 1.141 1.192 3.411
C -2.386 1.346 -0.776
O 1.610 -0.883 2.354
C -0.462 -0.103 -0.562
H -0.445 1.789 -1.567
H 1.616 1.608 -0.059
C -2.586 -0.769 0.385
C 1.031 -0.304 -0.787
N 1.749 -2.795 -0.281
H 2.905 0.413 -0.012
H -0.806 -1.946 0.493
SMILES: N#C[C@](N)(CB(O)O)c1ccc(F)cc1

15
C3H6BBrN2O2
Br -0.440 -2.391 1.840
C 0.512 0.721 1.507
H -1.231 0.617 -1.798
C 0.284 -1.418 0.318
H 1.360 -1.548 0.355
C -0.088 0.061 0.336
H 2.107 1.198 -1.990
N 0.945 1.286 2.419
N -1.548 0.202 0.293
B 0.508 0.661 -1.037
H -1.968 -0.385 1.007
O 1.837 0.877 -1.126
H -0.132 -1.897 -0.564
H -1.809 1.156 0.512
O -0.336 0.859 -2.072
SMILES: N#C[C@](N)(CBr)B(O)O

15
C4H4BrF3N2O
F 2.300 0.244 0.504
H -2.188 -0.063 -1.309
C -0.086 1.409 -0.750
H 1.363 -0.645 -1.410
O 0.169 -0.227 1.002
C -1.764 -0.273 -0.334
C -0.261 -0.013 -0.374
H 0.206 -1.805 -1.149
F 1.728 -0.396 2.484
Br -2.160 -2.118 0.075
N 0.374 -0.826 -1.341
H -2.226 0.332 0.436
F 1.212 1.569 1.793
N 0.000 2.518 -1.060
C 1.334 0.296 1.432
SMILES: N#C[C@](N)(CBr)OC(F)(F)F